Computed tautomers (gas phase, 298.15 K, machine-learned potential, ±1.5 kJ/mol)

tautomer A: tautomer B, ΔH (A to B) (kJ/mol), ΔG (A to B) (kJ/mol)
- [N-]=[N+]=NC(O)C=N: [N-]=[N+]=NC(=O)CN, -72.5, -75.3
- [N-]=[N+]=NC(O)=CN: [N-]=[N+]=NC(=O)CN, -67.7, -70.5
- [N-]=[N+]=NC(O)C=O: [N-]=[N+]=NC(=O)CO, -58.6, -58.2
- [N-]=[N+]=NC(O)=CO: [N-]=[N+]=NC(=O)CO, -82.9, -82.3
- [N-]=[N+]=NC(O)=C[SiH3]: [N-]=[N+]=NC(=O)C[SiH3], -74.4, -76.3
- C#CC=C(O)NC: C#CCC(=O)NC, -67.6, -72.0
- C#CCC(O)=NC: C#CCC(=O)NC, -66.5, -68.0
- C#CC=C(O)NCC: C#CCC(=O)NCC, -70.6, -72.5
- C#CCC(O)=NCC: C#CCC(=O)NCC, -68.6, -69.7
- C#CCC(O)=NCC#N: C#CCC(=O)NCC#N, -58.5, -59.9
- C#CC=C(O)NCC#N: C#CCC(=O)NCC#N, -69.6, -71.2
- C#CC=C(O)NCC=C: C#CCC(=O)NCC=C, -68.7, -70.5
- C#CCC(O)=NCC=C: C#CCC(=O)NCC=C, -65.6, -68.7
- C#CCC(O)=NCCC: C#CCC(=O)NCCC, -67.2, -67.9
- C#CC=C(O)NCCC: C#CCC(=O)NCCC, -69.5, -69.4
- C#CC=C(O)NCCN: C#CCC(=O)NCCN, -65.7, -70.9
- C#CCC(O)=NCCN: C#CCC(=O)NCCN, -56.3, -60.3
- C#CC=C(O)NCCl: C#CCC(=O)NCCl, -63.1, -64.9
- C#CCC(O)=NCCl: C#CCC(=O)NCCl, -66.1, -67.0
- C#CCC(O)=NCN: C#CCC(=O)NCN, -60.6, -62.6
- C#CC=C(O)NCN: C#CCC(=O)NCN, -70.6, -71.9
- C#CCC(O)=NCS: C#CCC(=O)NCS, -68.1, -68.7
- C#CC=C(O)NCS: C#CCC(=O)NCS, -69.3, -70.6